**Electron affinities of radicals (computed, isolated molecules, 298.15 K, ±0.5 kcal/mol)**

radical: anion, electron affinity (kcal/mol)
COC(=O)CC=CCC[NH]: COC(=O)CC=CCC[NH-], 20.6
COC(=O)[CH]C=CCC(C)C: COC(=O)[CH-]C=CCC(C)C, 38.8
COC(=O)[CH]C=CCCc1ccccc1: COC(=O)[CH-]C=CCCc1ccccc1, 38.9
COC(=O)[CH]C=CCC1CC1: COC(=O)[CH-]C=CCC1CC1, 40.7
COC(=O)[CH]C=CCCN: COC(=O)[CH-]C=CCCN, 41.0
[CH2]C(=O)OCC=CCC(=O)OC: [CH2-]C(=O)OCC=CCC(=O)OC, 44.0
COC(=O)[CH]C=CCC=[N+]=[N-]: COC(=O)[CH-]C=CCC=[N+]=[N-], 44.8
COC(=O)[CH]C=CCOC(C)=O: COC(=O)[CH-]C=CCOC(C)=O, 46.6
COC(=O)[CH]C=CCC(F)(F)F: COC(=O)[CH-]C=CCC(F)(F)F, 46.6
COC(=O)[CH]C=CCF: COC(=O)[CH-]C=CCF, 47.4
COC(=O)[CH]C=CCOP(=O)(OC)OC: COC(=O)[CH-]C=CCOP(=O)(OC)OC, 52.3
COC(=O)[CH]C=CCN[N+](=O)[O-]: COC(=O)[CH-]C=CCN[N+](=O)[O-], 52.9
[CH2]S(=O)(=O)OCC=CCC(=O)OC: [CH2-]S(=O)(=O)OCC=CCC(=O)OC, 54.9